Calculated geometry (gas phase, Å, at the energy minimum)

CC(=O)C[C@@H](C)[C@]1(NC(C)=O)C[C@@H](S)C1, C11H19NO2S

34
C11H19NO2S
H -0.8816 0.0140 2.1413
H 3.3414 -3.0764 -0.1381
H 3.1953 -1.6745 -1.2200
H 0.5252 1.4587 1.3092
C 2.7051 -2.5786 -0.8646
C -1.6462 -1.5622 -0.3547
H -0.9661 2.0400 -2.1361
C -0.1271 3.2007 0.3225
H 1.3849 -0.4527 -1.0032
C 0.9185 4.2102 0.7200
C -0.4573 -0.6388 0.0295
C -0.7723 -0.8824 1.5314
H 1.4915 3.8577 1.5770
C -0.6778 0.8174 -0.3850
H 1.6191 4.3389 -0.1065
C 0.3286 1.7547 0.2740
C -2.0897 -1.5792 1.1244
H -1.3935 0.3494 -2.3859
H -2.9642 -0.9575 1.3063
C -0.6846 1.0160 -1.8980
H -1.3199 -2.5409 -0.6920
H 0.4491 5.1628 0.9441
H 2.5619 -3.2574 -1.7034
O -1.2648 3.5253 0.0657
N 0.8556 -1.0732 -0.4182
H -1.6664 1.0919 -0.0092
C 1.3611 -2.3188 -0.2274
S -2.4688 -3.1696 1.8751
H 1.3014 1.7244 -0.2268
H -1.2994 -3.7340 1.5421
H -2.3598 -1.1451 -1.0635
O 0.7757 -3.1855 0.4042
H -0.0742 -1.5672 2.0018
H 0.2992 0.8321 -2.3360

Rotational constants (GHz): 0.705, 0.320, 0.254

CC(=O)C[C@@H](C)[C@]1(NC(C)=O)C[C@H](S)C1, C11H19NO2S

34
C11H19NO2S
H -2.6761 4.2107 -1.1225
H -1.5066 -4.2034 -0.2764
C -1.4887 0.6523 -0.7002
H 1.8999 0.4213 1.9997
H 0.9058 -0.0277 3.3803
H 0.1968 2.9838 0.4648
H -2.3399 0.3292 -0.1040
H 0.3385 -2.0342 2.2110
C 0.1390 -1.5496 1.2481
H 3.2615 0.7732 -1.7577
C -1.4637 2.1831 -0.8601
C 1.3235 -0.1972 -1.5127
C -0.6186 -3.6185 -0.0579
C 2.5976 0.0831 -2.2746
H 1.0413 -1.6843 0.6511
H 2.3343 0.5087 -3.2418
H -1.2505 2.3641 1.2970
C -0.1500 -0.0733 1.4913
N 1.0007 0.7266 -0.5712
C -0.6129 2.2542 0.4212
O 0.6352 -1.1761 -1.7556
O -2.1495 -1.9679 0.7186
H 3.1111 -0.8574 -2.4499
S -3.0898 2.9579 -0.8982
H -0.0997 -3.3620 -0.9816
H -1.4125 0.0381 -1.5900
H 0.0712 -4.1926 0.5616
C 0.9015 0.5085 2.4322
H 0.7128 1.5610 2.6443
C -0.9978 -2.3369 0.6280
H 1.6510 1.4795 -0.4323
C -0.2348 0.7650 0.2124
H -0.8987 2.4810 -1.7397
H -1.1320 0.0000 1.9647

Rotational constants (GHz): 0.619, 0.391, 0.336

O=C(O)[C@@H]1CC[C@@H](CO)C1, C7H12O3

22
C7H12O3
O -2.6590 1.5649 1.7541
C -1.3461 1.2927 1.5809
C -1.5581 -0.4591 -0.1844
O -0.5700 1.2799 2.5019
H -2.3625 -0.4295 -0.9150
C -1.0336 0.9760 0.1454
H 1.0277 1.5708 0.5698
H 2.3899 -1.9614 -0.4490
H 0.8598 -0.8110 1.0616
H -1.9621 -0.9247 0.7151
H -1.5422 1.7178 -0.4679
C 0.8475 -0.5407 0.0012
O 2.2188 -0.5417 -1.9532
C 2.2029 -0.8904 -0.5729
H 0.6756 1.2656 -1.1389
H 2.9813 -0.3438 -0.0327
C 0.4746 0.9363 -0.1198
C -0.3319 -1.2330 -0.6801
H -0.2226 -1.1274 -1.7597
H 3.0822 -0.7541 -2.3079
H -2.7796 1.7091 2.7009
H -0.3925 -2.2963 -0.4495

Rotational constants (GHz): 3.020, 0.745, 0.677

O=C(C[C@@H]1CO1)/N=C/C1CC1, C8H11NO2

22
C8H11NO2
O -1.4203 -0.9002 -0.9746
C 0.6790 3.5691 0.5181
H 1.9396 2.3883 -0.9000
H -1.1601 -3.6364 -0.7756
C 0.1798 3.7653 -0.8699
H 1.1542 -2.5071 -0.8910
H -0.8808 3.6722 -1.0478
C 0.1613 1.2661 -0.4257
H -2.0773 -4.0739 1.5104
H -0.8096 -2.9570 2.2327
H 0.9557 -1.9977 0.7646
C -0.2572 -0.9606 -0.6459
N 0.6410 0.1290 -0.7500
H -0.0421 3.3413 1.2889
O -0.0767 -4.4159 0.8702
H -0.8668 1.3543 -0.0572
C 0.9350 2.4985 -0.5225
C -1.1154 -3.5902 1.4086
H 0.6927 4.4682 -1.5066
C 0.4041 -2.2191 -0.1508
H 1.5351 4.1380 0.8438
C -0.5711 -3.3323 0.0804

Rotational constants (GHz): 3.648, 0.389, 0.383